# Vibrations of C=CO[C@H](/C=C\COC)[N+](=O)[O-], C7H11NO4 (computed, isolated molecules, harmonic)

Frequencies (harmonic, cm-1): 34, 61, 68, 76, 96, 133, 159, 165, 217, 230, 294, 323, 362, 414, 455, 516, 613, 619, 668, 712, 722, 814, 864, 903, 965, 982, 988, 996, 1012, 1031, 1118, 1154, 1173, 1188, 1229, 1238, 1259, 1277, 1304, 1345, 1362, 1382, 1404, 1448, 1457, 1482, 1500, 1501, 1518, 1632, 1685, 1721, 2980, 2998, 3018, 3055, 3100, 3147, 3177, 3178, 3202, 3232, 3272
Zero-point energy: 4.974 eV
Entropy at 298.15 K (vibrations below 60 cm^-1 counted as 60): 479.4 J/(mol K)
Rotational constants (GHz): 1.621, 0.463, 0.449